# Electron affinities of radicals, calculated (gas phase, 298.15 K, ±0.02 eV)

radical: anion | electron affinity (eV)
N#C[C]1CC(N)C(=O)O1: N#C[C-]1CC(N)C(=O)O1 | 1.893
N#CC1C[C](N)C(=O)O1: N#CC1C[C-](N)C(=O)O1 | 1.725
N#CC1CC([NH])C(=O)O1: N#CC1CC([NH-])C(=O)O1 | 2.087